**Vibrations of CC(C)[C@H]1CCSC[C@@H]1C, C9H18S, calculated (gas phase, harmonic)**

Frequencies (harmonic, cm-1): 63, 86, 158, 197, 222, 236, 245, 263, 283, 298, 355, 374, 396, 410, 458, 510, 580, 697, 776, 778, 817, 860, 905, 930, 941, 970, 976, 990, 1022, 1059, 1079, 1096, 1114, 1133, 1158, 1202, 1218, 1231, 1251, 1276, 1312, 1318, 1339, 1354, 1362, 1372, 1396, 1404, 1407, 1413, 1424, 1466, 1474, 1485, 1493, 1502, 1506, 1512, 1515, 1520, 2966, 3020, 3028, 3030, 3034, 3034, 3036, 3040, 3045, 3085, 3091, 3100, 3104, 3105, 3107, 3111, 3115, 3120
Zero-point energy: 672.1 kJ/mol
Entropy at 298.15 K (vibrations below 60 cm^-1 counted as 60): 431.6 J/(mol K)
Rotational constants (GHz): 1.709, 0.795, 0.630